Geometry, calculated (gas phase, Å, at the energy minimum)

32
C13H16O3
H 0.3708 -0.9414 3.8302
C -0.1661 -0.0213 4.0233
H 1.1798 1.4040 3.1493
C -1.1616 0.1710 1.3253
H -1.0532 4.0898 2.8347
H 0.7478 -1.3069 -5.8674
C 1.1523 -1.1262 -3.2223
C 0.8813 -0.2856 -0.9757
H 0.6503 3.5962 2.7037
H -2.4315 -0.6577 -0.0409
C -1.0019 -1.1659 -2.1617
C 1.5125 -1.9385 -5.4116
H -1.1791 -0.7539 5.7071
C -1.4039 -0.3581 0.1194
H 2.3511 -2.0389 -6.0924
C 0.1362 1.0851 3.0589
H 1.3141 0.1585 -0.0939
C -0.4907 -0.5930 -0.9966
H 1.0912 -2.9242 -5.2054
H -2.0551 -1.4121 -2.2078
H -1.9494 0.2841 2.0568
C -1.0104 0.0826 5.0450
C -0.3840 3.2974 2.5165
C 1.6856 -0.5479 -2.0692
O 0.0699 0.6200 1.7104
H -0.6464 -1.8819 -4.1462
H 2.7405 -0.3137 -2.0515
O -0.7190 2.1516 3.2841
H -0.5153 3.1085 1.4513
H -1.5443 1.0019 5.2336
O 2.0313 -1.3478 -4.2375
C -0.2028 -1.4356 -3.2698

Structure: C=C[C@H](OC)O/C=C\c1ccc(OC)cc1